Conformers, computed (isolated molecules, atoms numbered as in the SMILES, hydrogens last, machine-learned potential, ±0.4 kJ/mol)

C#C[C@@H](N1CC[C@H](OCOC)C1)N(C1CCCC1)[Si](C)(C)C

| conformer | shape | ΔE (kJ/mol) |
| --- | --- | --- |
| 1 | C2-C3-N4-C5 -63°; C6-C7-O8-C9 167°; C7-O8-C9-O10 -68°; O8-C9-O10-C11 -65°; C2-C3-N13-C14 170° | 0.0 |
| 2 | C2-C3-N4-C5 59°; C6-C7-O8-C9 162°; C7-O8-C9-O10 70°; O8-C9-O10-C11 70°; C2-C3-N13-C14 168° | 1.1 |
| 3 | C2-C3-N4-C5 -58°; C6-C7-O8-C9 90°; C7-O8-C9-O10 -71°; O8-C9-O10-C11 -70°; C2-C3-N13-C14 -46° | 5.9 |
| 4 | C2-C3-N4-C5 -170°; C6-C7-O8-C9 165°; C7-O8-C9-O10 -68°; O8-C9-O10-C11 -64°; C2-C3-N13-C14 83° | 9.4 |
| 5 | C2-C3-N4-C5 59°; C6-C7-O8-C9 173°; C7-O8-C9-O10 -180°; O8-C9-O10-C11 -68°; C2-C3-N13-C14 168° | 13.4 |

C[C@@H]1CC[C@@H]2CNCN[C@@]21F

| conformer | shape | ΔE (kJ/mol) |
| --- | --- | --- |
| 1 | C4 on C5 axial; F11 on C10 axial; C2 on C10 equatorial | 0.0 |
| 2 | differs in other angles | 5.2 |
| 3 | C4 on C5 axial; F11 on C10 axial; C2 on C10 equatorial | 6.6 |
| 4 | differs in other angles | 13.3 |
| 5 | differs in other angles | 17.5 |

C[C@@H]1CC[C@@H]2CNCN[C@]21F

| conformer | shape | ΔE (kJ/mol) |
| --- | --- | --- |
| 1 | C4 on C5 equatorial; F11 on C10 axial; C2 on C10 equatorial | 0.0 |
| 2 | C4 on C5 equatorial; F11 on C10 axial; C2 on C10 equatorial | 15.1 |
| 3 | C4 on C5 equatorial; F11 on C10 axial; C2 on C10 equatorial | 17.0 |

C[C@@H]1CC[C@H]2CNCN[C@]21F

| conformer | shape | ΔE (kJ/mol) |
| --- | --- | --- |
| 1 | C4 on C5 axial; F11 on C10 axial; C2 on C10 equatorial | 0.0 |
| 2 | C4 on C5 equatorial; F11 on C10 equatorial; C2 on C10 axial | 10.7 |
| 3 | differs in other angles | 11.6 |
| 4 | C4 on C5 axial; F11 on C10 axial; C2 on C10 equatorial | 14.2 |
| 5 | differs in other angles | 28.7 |

O=CCNc1cccc(C=O)c1

| conformer | shape | ΔE (kJ/mol) |
| --- | --- | --- |
| 1 | O1-C2-C3-N4 -6°; C2-C3-N4-C5 161°; C3-N4-C5-C6 19°; C8-C9-C10-O11 -179° | 0.0 |
| 2 | O1-C2-C3-N4 -6°; C2-C3-N4-C5 161°; C3-N4-C5-C6 -162°; C8-C9-C10-O11 0° | 0.8 |
| 3 | O1-C2-C3-N4 -150°; C2-C3-N4-C5 81°; C3-N4-C5-C6 -18°; C8-C9-C10-O11 179° | 6.4 |
| 4 | O1-C2-C3-N4 150°; C2-C3-N4-C5 -81°; C3-N4-C5-C6 -165°; C8-C9-C10-O11 0° | 8.4 |

O=Cc1nccc(-c2ccc([N+](=O)[O-])cc2)n1

| conformer | shape | ΔE (kJ/mol) |
| --- | --- | --- |
| 1 | O1-C2-C3-N4 -178°; C6-C7-C8-C9 -19°; C10-C11-N12-O13 178° | 0.0 |
| 2 | O1-C2-C3-N4 1°; C6-C7-C8-C9 156°; C10-C11-N12-O13 2° | 2.6 |